Calculated enthalpies of isomers of C14H22N6S (gas phase, 298.15 K, ±1.3 kJ/mol)

isomer,enthalpy above the lowest of these (kJ/mol)
c1nnc2c(n1)CC[C@@H]2N[C@@]12CNC[C@@H]1CNCCCS2,10.2
c1nnc2c(n1)CC[C@@H]2N[C@@]12CNC[C@H]1CNCCCS2,0.0
c1nnc2c(n1)CC[C@@H]2N[C@]12CNC[C@@H]1CNCCCS2,13.4
c1nnc2c(n1)CC[C@@H]2N[C@]12CNC[C@H]1CNCCCS2,14.3